Heats of reaction, calculated (gas phase, 298.15 K, ±0.8 kcal/mol)

reaction: reaction enthalpy (kcal/mol)
C=Cc1c[nH]c(C=O)n1 + hydrogen bromide, Br ⇌ CC(Br)c1c[nH]c(C=O)n1: -15.5
C=Cc1c[nH]c(C=O)n1 + hydrogen, [H][H] ⇌ CCc1c[nH]c(C=O)n1: -28.0
COc1ccc2cc(C)oc2c1 + chlorine, ClCl ⇌ COc1cc2oc(C)cc2cc1Cl + hydrogen chloride, Cl: -27.2
COc1ccc2cc(C)oc2c1 + nitric acid, O[N+](=O)[O-] ⇌ COc1ccc2cc(C)oc2c1[N+](=O)[O-] + water, O: -21.1
CC(=O)OCC=CC(=O)CC(N)=O + water, O ⇌ CC(=O)OCC=CC(O)(O)CC(N)=O: -5.6
CC(=O)OCC=CC(=O)CC(N)=O + hydrogen cyanide, C#N ⇌ CC(=O)OCC=CC(O)(C#N)CC(N)=O: -10.6